Calculated positions (Å), a relaxed molecule. Atoms in no particular order

Positions:
C1 1.183 0.811 0.535
H2 0.734 1.549 1.209
H3 2.116 2.302 -3.078
H4 -2.955 -1.376 2.569
H5 -3.178 -2.332 -0.730
H6 0.064 -1.461 1.636
C7 -2.614 -2.167 1.896
C8 1.650 3.005 -2.393
O9 0.680 -1.005 -0.940
H10 2.994 0.280 0.846
O11 1.039 2.293 -1.305
C12 -0.640 -0.805 1.112
O13 3.070 1.498 -0.764
C14 0.093 -0.104 -0.019
H15 0.842 3.539 -2.878
H16 -3.481 -2.738 1.569
C17 -2.279 -1.766 -0.525
H18 -1.728 -1.383 -1.371
H19 -0.936 -0.050 1.850
H20 -0.606 0.503 -0.594
H21 -1.968 -2.825 2.482
C22 -1.867 -1.589 0.730
H23 1.369 -1.474 -0.460
C24 1.878 1.562 -0.582
H25 2.400 3.694 -2.015
O26 2.137 0.035 1.219

Bonds of each atom but hydrogen, with their lengths:
C1: H2 1.096, C14 1.527, C24 1.515, O26 1.407
C7: H4 1.093, H16 1.088, H21 1.093, C22 1.501
C8: H3 1.087, O11 1.437, H15 1.083, H25 1.086
O9: C14 1.416, H23 0.962
O11: C8 1.437, C24 1.327
C12: H6 1.096, C14 1.519, H19 1.096, C22 1.505
O13: C24 1.208
C14: C1 1.527, O9 1.416, C12 1.519, H20 1.090
C17: H5 1.082, H18 1.080, C22 1.333
C22: C7 1.501, C12 1.505, C17 1.333
C24: C1 1.515, O11 1.327, O13 1.208
O26: C1 1.407, H10 0.966

Double bonds: O13=C24, C17=C22

SMILES: C=C(C)C[C@H](O)[C@@H](O)C(=O)OC

Atoms in the order of the SMILES: C17, C22, C7, C12, C14, O9, C1, O26, C24, O13, O11, C8